**Acidities, calculated (gas phase, 298.15 K, ±0.6 kcal/mol)**

CC(=O)Nc1ccc(Cc2ccccc2)cc1:

ion formed	atom	deprotonation enthalpy (kcal/mol)
CC(=O)[N-]c1ccc(Cc2ccccc2)cc1	N	347.2
[CH2-]C(=O)Nc1ccc(Cc2ccccc2)cc1	C	366.4

CC(=O)Nc1ccc(S(C)(=O)=O)cc1:

ion formed	atom	deprotonation enthalpy (kcal/mol)
CC(=O)[N-]c1ccc(S(C)(=O)=O)cc1	N	336.3
[CH2-]C(=O)Nc1ccc(S(C)(=O)=O)cc1	C	356.0
[CH2-]S(=O)(=O)c1ccc(NC(C)=O)cc1	C	360.9

CC(=O)Oc1ccc(-c2ccccc2)cc1:

ion formed	atom	deprotonation enthalpy (kcal/mol)
[CH2-]C(=O)Oc1ccc(-c2ccccc2)cc1	C	359.7

CC(=O)Oc1ccc(-c2ccncc2)cc1:

ion formed	atom	deprotonation enthalpy (kcal/mol)
[CH2-]C(=O)Oc1ccc(-c2ccncc2)cc1	C	356.1

CC(=O)Oc1ccc(C(C)=O)cc1:

ion formed	atom	deprotonation enthalpy (kcal/mol)
[CH2-]C(=O)Oc1ccc(C(C)=O)cc1	C	354.9
[CH2-]C(=O)c1ccc(OC(C)=O)cc1	C	359.7

CC(=O)Oc1ccc(C2CC2)cc1:

ion formed	atom	deprotonation enthalpy (kcal/mol)
[CH2-]C(=O)Oc1ccc(C2CC2)cc1	C	362.8

CC(=O)Oc1ccc(C=[N+]=[N-])cc1:

ion formed	atom	deprotonation enthalpy (kcal/mol)
[CH2-]C(=O)Oc1ccc(C=[N+]=[N-])cc1	C	360.0

CC(=O)Oc1ccc(OC(C)=O)cc1:

ion formed	atom	deprotonation enthalpy (kcal/mol)
[CH2-]C(=O)Oc1ccc(OC(C)=O)cc1	C	359.4

CC(=O)Oc1ccc(OS(=O)(=O)O)cc1:

ion formed	atom	deprotonation enthalpy (kcal/mol)
CC(=O)Oc1ccc(OS(=O)(=O)[O-])cc1	O	304.2
[CH2-]C(=O)Oc1ccc(OS(=O)(=O)O)cc1	C	352.4

CC(=O)c1ccc(C)cc1:

ion formed	atom	deprotonation enthalpy (kcal/mol)
[CH2-]C(=O)c1ccc(C)cc1	C	364.0

CC(=O)c1ccc(CC(=O)O)cc1:

ion formed	atom	deprotonation enthalpy (kcal/mol)
CC(=O)c1ccc(CC(=O)[O-])cc1	O	335.9
CC(=O)c1ccc([CH-]C(=O)O)cc1	C	338.5
[CH2-]C(=O)c1ccc(CC(=O)O)cc1	C	357.1

CC(=O)c1ccc(Cl)cc1:

ion formed	atom	deprotonation enthalpy (kcal/mol)
[CH2-]C(=O)c1ccc(Cl)cc1	C	358.3